# Effects of one substituent (calculated, gas phase, 298.15 K, from a machine-learned potential, ±0.03 eV)

## Bond dissociation enthalpy

substituent: molecule, product, bond dissociation enthalpy (eV)
- aminomethyl: NCCC(=O)Nc1cccc(F)c1, NCCC(=O)Nc1c[c]cc(F)c1 + [H], 4.898
- acetamido: CC(=O)NCC(=O)Nc1cccc(F)c1, CC(=O)NCC(=O)Nc1c[c]cc(F)c1 + [H], 4.903
- benzyl: O=C(CCc1ccccc1)Nc1cccc(F)c1, O=C(CCc1ccccc1)Nc1c[c]cc(F)c1 + [H], 4.903
- amino: NCC(=O)Nc1cccc(F)c1, NCC(=O)Nc1c[c]cc(F)c1 + [H], 4.903
- dimethylamino: CN(C)CC(=O)Nc1cccc(F)c1, CN(C)CC(=O)Nc1c[c]cc(F)c1 + [H], 4.904
- nitro: O=C(C[N+](=O)[O-])Nc1cccc(F)c1, O=C(C[N+](=O)[O-])Nc1c[c]cc(F)c1 + [H], 4.905
- methyl: CCC(=O)Nc1cccc(F)c1, CCC(=O)Nc1c[c]cc(F)c1 + [H], 4.906
- cyclopropyl: O=C(CC1CC1)Nc1cccc(F)c1, O=C(CC1CC1)Nc1c[c]cc(F)c1 + [H], 4.906
- phenyl: O=C(Cc1ccccc1)Nc1cccc(F)c1, O=C(Cc1ccccc1)Nc1c[c]cc(F)c1 + [H], 4.906
- methoxy: COCC(=O)Nc1cccc(F)c1, COCC(=O)Nc1c[c]cc(F)c1 + [H], 4.907
- acetyl: CC(=O)CC(=O)Nc1cccc(F)c1, CC(=O)CC(=O)Nc1c[c]cc(F)c1 + [H], 4.907
- acetoxy: CC(=O)OCC(=O)Nc1cccc(F)c1, CC(=O)OCC(=O)Nc1c[c]cc(F)c1 + [H], 4.907
- H: CC(=O)Nc1cccc(F)c1, CC(=O)Nc1c[c]cc(F)c1 + [H], 4.908
- ethynyl: C#CCC(=O)Nc1cccc(F)c1, C#CCC(=O)Nc1c[c]cc(F)c1 + [H], 4.910
- hydroxymethyl: O=C(CCO)Nc1cccc(F)c1, O=C(CCO)Nc1c[c]cc(F)c1 + [H], 4.913
- fluoro: O=C(CF)Nc1cccc(F)c1, O=C(CF)Nc1c[c]cc(F)c1 + [H], 4.914
- chloro: O=C(CCl)Nc1cccc(F)c1, O=C(CCl)Nc1c[c]cc(F)c1 + [H], 4.914
- bromo: O=C(CBr)Nc1cccc(F)c1, O=C(CBr)Nc1c[c]cc(F)c1 + [H], 4.914
- trifluoromethyl: O=C(CC(F)(F)F)Nc1cccc(F)c1, O=C(CC(F)(F)F)Nc1c[c]cc(F)c1 + [H], 4.916
- cyano: N#CCC(=O)Nc1cccc(F)c1, N#CCC(=O)Nc1c[c]cc(F)c1 + [H], 4.920

- vinyl: C=CCNc1cccc(C(C)C)c1, [CH2]C=C + CC(C)c1cccc([NH])c1, 2.531
- phenyl: CC(C)c1cccc(NCc2ccccc2)c1, CC(C)c1cccc([NH])c1 + [CH2]c1ccccc1, 2.664
- methylthio: CSCNc1cccc(C(C)C)c1, [CH2]SC + CC(C)c1cccc([NH])c1, 2.843
- mercapto: CC(C)c1cccc(NCS)c1, CC(C)c1cccc([NH])c1 + [CH2]S, 2.950
- methoxycarbonyl: COC(=O)CNc1cccc(C(C)C)c1, [CH2]C(=O)OC + CC(C)c1cccc([NH])c1, 3.003
- acetamido: CC(=O)NCNc1cccc(C(C)C)c1, [CH2]NC(C)=O + CC(C)c1cccc([NH])c1, 3.046
- cyclopropyl: CC(C)c1cccc(NCC2CC2)c1, CC(C)c1cccc([NH])c1 + [CH2]C1CC1, 3.066
- H: CNc1cccc(C(C)C)c1, [CH3] + CC(C)c1cccc([NH])c1, 3.112
- methyl: CCNc1cccc(C(C)C)c1, [CH2]C + CC(C)c1cccc([NH])c1, 3.148
- ethyl: CCCNc1cccc(C(C)C)c1, [CH2]CC + CC(C)c1cccc([NH])c1, 3.158
- isopropyl: CC(C)CNc1cccc(C(C)C)c1, [CH2]C(C)C + CC(C)c1cccc([NH])c1, 3.176
- tert-butyl: CC(C)c1cccc(NCC(C)(C)C)c1, CC(C)c1cccc([NH])c1 + [CH2]C(C)(C)C, 3.176
- trifluoromethyl: CC(C)c1cccc(NCC(F)(F)F)c1, CC(C)c1cccc([NH])c1 + [CH2]C(F)(F)F, 3.186
- hydroxy: CC(C)c1cccc(NCO)c1, CC(C)c1cccc([NH])c1 + [CH2]O, 3.237
- aminomethyl: CC(C)c1cccc(NCCN)c1, CC(C)c1cccc([NH])c1 + [CH2]CN, 3.253
- benzyl: CC(C)c1cccc(NCCc2ccccc2)c1, CC(C)c1cccc([NH])c1 + [CH2]Cc1ccccc1, 3.260
- nitro: CC(C)c1cccc(NC[N+](=O)[O-])c1, CC(C)c1cccc([NH])c1 + [CH2][N+](=O)[O-], 3.306
- methylsulfonyl: CC(C)c1cccc(NCS(C)(=O)=O)c1, CC(C)c1cccc([NH])c1 + [CH2]S(C)(=O)=O, 3.323
- bromo: CC(C)c1cccc(NCBr)c1, CC(C)c1cccc([NH])c1 + [CH2]Br, 3.324
- acetoxy: CC(=O)OCNc1cccc(C(C)C)c1, [CH2]OC(C)=O + CC(C)c1cccc([NH])c1, 3.384

## Proton affinity

substituent: molecule, product, proton affinity (eV)
- cyanomethyl: N#CCN(CC#N)C(=O)O, N#CCN(CC#N)C(O)=[OH+], 8.043
- H: N#CCNC(=O)O, N#CCNC(O)=[OH+], 8.294
- propynyl: CC#CN(CC#N)C(=O)O, CC#CN(CC#N)C(O)=[OH+], 8.458
- dihydroxyboryl: N#CCN(B(O)O)C(=O)O, N#CCN(B(O)O)C(O)=[OH+], 8.491
- methoxycarbonyl: COC(=O)N(CC#N)C(=O)O, COC(=O)N(CC#N)C(O)=[OH+], 8.509
- propargyl: C#CCN(CC#N)C(=O)O, C#CCN(CC#N)C(O)=[OH+], 8.533
- 2-thienyl: N#CCN(C(=O)O)c1cccs1, N#CCN(C(O)=[OH+])c1cccs1, 8.635
- 4-chlorophenyl: N#CCN(C(=O)O)c1ccc(Cl)cc1, N#CCN(C(O)=[OH+])c1ccc(Cl)cc1, 8.652
- trimethylsilyl: C[Si](C)(C)N(CC#N)C(=O)O, C[Si](C)(C)N(CC#N)C(O)=[OH+], 8.701
- phenyl: N#CCN(C(=O)O)c1ccccc1, N#CCN(C(O)=[OH+])c1ccccc1, 8.771